Bonds broken and formed (calculated, isolated molecules, 298.15 K, bond dissociation enthalpies in kcal/mol, ±0.5 kcal/mol)

O=[N+]([O-])c1c[nH]c([N+](=O)[O-])n1 + CCl → C[N+](=O)[O-] + O=[N+]([O-])c1nc(Cl)c[nH]1
Broken: N-C in O=[N+]([O-])c1c[nH]c([N+](=O)[O-])n1 73.2, C-Cl in CCl 83.6
Formed: N-C in C[N+](=O)[O-] 60.5, C-Cl in O=[N+]([O-])c1nc(Cl)c[nH]1 99.5
ΔH = 156.8 - 160.0 = -3.2 kcal/mol

OCc1c[nH]c(Cl)n1 + O → Oc1c[nH]c(Cl)n1 + CO
Broken: C-C in OCc1c[nH]c(Cl)n1 106.7, O-H in O 118.6
Formed: C-O in Oc1c[nH]c(Cl)n1 117.4, C-H in CO 96.0
ΔH = 225.3 - 213.4 = 11.9 kcal/mol